Torsional energies of Cc1ccc([C@@H]2COC2=O)cc1 (calculated, isolated molecules, the rest relaxed at each angle, atoms numbered as in the SMILES, hydrogens last, ±0.1 kcal/mol)

C4-C5-C6-C7 angle (degrees): energy (kcal/mol)
- 0: 1.1
- 30: 0.5
- 60: 0.0
- 90: 0.2
- 120: 0.3
- 150: 0.4
- 180: 1.1
- 210: 0.4
- 240: 0.0
- 270: 0.2
- 300: 0.3
- 330: 0.4